Vibrations (calculated, isolated molecules, harmonic):

**CC[C@H]1C[C@@H](F)CC[C@@H]1C(=O)O, C9H15FO2**

Vibrational wavenumbers, cm⁻¹: 26, 71, 76, 127, 154, 188, 220, 235, 278, 302, 337, 402, 418, 458, 480, 527, 536, 624, 669, 770, 778, 807, 874, 896, 909, 958, 986, 1008, 1038, 1051, 1070, 1073, 1122, 1127, 1140, 1174, 1187, 1196, 1251, 1267, 1287, 1305, 1310, 1329, 1347, 1359, 1376, 1384, 1396, 1410, 1417, 1421, 1430, 1492, 1493, 1500, 1508, 1512, 1517, 1810, 3017, 3023, 3030, 3036, 3038, 3041, 3047, 3054, 3070, 3093, 3102, 3105, 3114, 3123, 3762
Zero-point energy: 616.5 kJ/mol
Entropy at 298.15 K (vibrations below 60 cm^-1 counted as 60): 454.3 J/(mol K)
Rotational constants (GHz): 1.161, 0.683, 0.475

**COC(C#N)(CS)OC, C5H9NO2S**

Vibrational wavenumbers, cm⁻¹: 98, 98, 120, 128, 152, 162, 173, 213, 250, 310, 326, 384, 438, 511, 565, 663, 721, 769, 819, 944, 1018, 1060, 1115, 1127, 1177, 1186, 1191, 1225, 1245, 1295, 1301, 1467, 1475, 1483, 1502, 1509, 1517, 1527, 2295, 2713, 3034, 3042, 3090, 3109, 3118, 3147, 3162, 3167
Zero-point energy: 365.7 kJ/mol
Entropy at 298.15 K (vibrations below 60 cm^-1 counted as 60): 427.9 J/(mol K)
Rotational constants (GHz): 1.818, 1.144, 0.882

**O=CN1CCC[C@H]2N[C@H](CO)NC[C@]21/C=N/O, C10H18N4O3**

Vibrational wavenumbers, cm⁻¹: 45, 71, 82, 110, 137, 152, 174, 183, 212, 235, 247, 288, 321, 335, 343, 371, 392, 398, 420, 458, 468, 472, 502, 518, 536, 565, 609, 672, 676, 755, 822, 856, 893, 915, 917, 939, 951, 972, 987, 1011, 1020, 1027, 1051, 1068, 1088, 1100, 1134, 1140, 1160, 1164, 1170, 1200, 1214, 1235, 1242, 1261, 1284, 1298, 1307, 1332, 1336, 1355, 1374, 1380, 1383, 1393, 1400, 1419, 1426, 1437, 1440, 1456, 1478, 1491, 1498, 1506, 1510, 1518, 1529, 1692, 1744, 2965, 2978, 2987, 2998, 3006, 3041, 3045, 3080, 3092, 3094, 3096, 3097, 3104, 3178, 3475, 3520, 3774, 3843
Zero-point energy: 787.4 kJ/mol
Entropy at 298.15 K (vibrations below 60 cm^-1 counted as 60): 520.0 J/(mol K)
Rotational constants (GHz): 0.649, 0.377, 0.309

**O=CN1CCC[C@H]2N[C@H](CO)NC[C@@]21/C=N\O, C10H18N4O3**

Vibrational wavenumbers, cm⁻¹: 55, 66, 79, 100, 138, 156, 179, 207, 224, 254, 261, 292, 324, 340, 357, 372, 392, 422, 432, 458, 484, 509, 518, 551, 560, 615, 644, 704, 740, 763, 786, 822, 836, 866, 874, 904, 923, 942, 942, 977, 1020, 1031, 1051, 1053, 1077, 1097, 1120, 1135, 1151, 1168, 1175, 1192, 1209, 1230, 1241, 1271, 1289, 1300, 1319, 1340, 1348, 1355, 1374, 1380, 1383, 1390, 1399, 1400, 1406, 1419, 1447, 1461, 1474, 1491, 1500, 1506, 1514, 1519, 1530, 1694, 1739, 3006, 3011, 3018, 3036, 3045, 3046, 3069, 3084, 3092, 3098, 3118, 3139, 3143, 3169, 3530, 3542, 3742, 3834
Zero-point energy: 789.5 kJ/mol
Entropy at 298.15 K (vibrations below 60 cm^-1 counted as 60): 516.1 J/(mol K)
Rotational constants (GHz): 0.692, 0.365, 0.329

**N#C[C@H](B(O)O)S(=O)(=O)c1[nH]ncc1O[C@H](N)/C=N/O, C7H10BN5O6S**

Vibrational wavenumbers, cm⁻¹: 24, 47, 62, 68, 86, 96, 106, 130, 139, 163, 180, 185, 191, 224, 242, 268, 278, 304, 330, 334, 352, 382, 430, 442, 467, 476, 503, 516, 541, 556, 564, 577, 584, 611, 677, 690, 698, 702, 747, 796, 832, 838, 858, 943, 956, 960, 1009, 1015, 1069, 1098, 1109, 1116, 1130, 1159, 1166, 1198, 1246, 1254, 1264, 1275, 1289, 1352, 1372, 1379, 1390, 1399, 1438, 1463, 1497, 1513, 1601, 1654, 1704, 2295, 3048, 3050, 3166, 3273, 3524, 3618, 3639, 3730, 3737, 3825
Zero-point energy: 551.6 kJ/mol
Entropy at 298.15 K (vibrations below 60 cm^-1 counted as 60): 601.5 J/(mol K)
Rotational constants (GHz): 0.446, 0.286, 0.255

**N#C[C@H](B(O)O)S(=O)(=O)c1[nH]ncc1O[C@H](N)/C=N\O, C7H10BN5O6S**

Vibrational wavenumbers, cm⁻¹: 32, 39, 49, 74, 81, 90, 99, 112, 136, 153, 166, 198, 228, 238, 271, 275, 305, 316, 338, 362, 376, 391, 396, 423, 478, 500, 514, 536, 547, 566, 575, 624, 648, 668, 687, 704, 742, 747, 762, 829, 831, 839, 859, 868, 879, 932, 957, 1002, 1016, 1056, 1102, 1118, 1156, 1162, 1172, 1191, 1260, 1271, 1275, 1293, 1338, 1359, 1366, 1383, 1388, 1432, 1436, 1463, 1484, 1514, 1609, 1672, 1709, 2290, 3053, 3061, 3194, 3264, 3532, 3626, 3655, 3703, 3759, 3836
Zero-point energy: 554.1 kJ/mol
Entropy at 298.15 K (vibrations below 60 cm^-1 counted as 60): 598.5 J/(mol K)
Rotational constants (GHz): 0.424, 0.291, 0.248